Computed geometry (gas phase, Å, at the energy minimum)

C=C[C@@H](Cc1ccccc1)N/C=C/CC, C14H19N

Rotational constants (GHz): 0.657, 0.346, 0.259

34
C=C[C@@H](Cc1ccccc1)N/C=C/CC
C -2.078 -0.134 -3.220
C -1.443 0.743 -2.445
C -0.350 0.380 -1.487
C 0.970 1.026 -1.930
C 2.115 0.681 -1.017
C 2.579 1.589 -0.066
C 3.608 1.246 0.806
C 4.188 -0.015 0.737
C 3.735 -0.929 -0.210
C 2.707 -0.582 -1.078
N -0.679 0.861 -0.149
C -1.768 0.255 0.486
C -1.840 -0.041 1.788
C -3.062 -0.604 2.444
C -2.801 -1.961 3.093
H -1.847 -1.190 -3.174
H -2.840 0.179 -3.918
H -1.693 1.797 -2.487
H -0.219 -0.712 -1.500
H 0.829 2.108 -1.961
H 1.185 0.687 -2.944
H 2.131 2.574 -0.012
H 3.956 1.964 1.536
H 4.989 -0.283 1.411
H 4.186 -1.909 -0.274
H 2.361 -1.296 -1.815
H 0.139 0.874 0.446
H -2.617 0.075 -0.164
H -0.973 0.138 2.419
H -3.858 -0.693 1.703
H -3.425 0.090 3.208
H -2.493 -2.690 2.345
H -2.003 -1.887 3.833
H -3.691 -2.338 3.596

C=C[C@@H](Cc1ccccc1)N/C=C/CC(=O)O, C14H17NO2

Rotational constants (GHz): 0.879, 0.195, 0.176

34
C=C[C@@H](Cc1ccccc1)N/C=C/CC(=O)O
C -2.275 -0.398 -2.339
C -2.046 0.196 -1.170
C -0.676 0.489 -0.627
C -0.388 1.992 -0.768
C 0.963 2.379 -0.230
C 2.126 2.006 -0.907
C 3.378 2.324 -0.398
C 3.489 3.021 0.803
C 2.340 3.398 1.485
C 1.086 3.079 0.970
N -0.583 0.123 0.774
C -0.420 -1.208 1.128
C -0.573 -2.282 0.341
C -0.428 -3.674 0.887
C -1.749 -4.396 0.917
O -2.337 -4.757 1.902
O -2.235 -4.598 -0.329
H -3.279 -0.548 -2.708
H -1.460 -0.757 -2.954
H -2.870 0.536 -0.553
H 0.066 -0.067 -1.219
H -1.170 2.546 -0.245
H -0.460 2.243 -1.826
H 2.047 1.466 -1.842
H 4.268 2.032 -0.938
H 4.463 3.269 1.199
H 2.416 3.943 2.416
H 0.192 3.383 1.500
H 0.018 0.738 1.301
H -0.168 -1.345 2.173
H -0.854 -2.182 -0.697
H 0.253 -4.258 0.265
H -0.046 -3.657 1.904
H -3.088 -5.036 -0.215

C=C[C@@H](Cc1ccccc1)N/C=C/S(C)(=O)=O, C13H17NO2S

Rotational constants (GHz): 0.991, 0.175, 0.167

34
C=C[C@@H](Cc1ccccc1)N/C=C/S(C)(=O)=O
C 1.334 -1.617 0.711
C 1.525 -1.025 -0.464
C 0.764 0.174 -0.970
C 0.005 -0.139 -2.276
C -1.225 -0.980 -2.067
C -2.481 -0.376 -1.987
C -3.625 -1.132 -1.751
C -3.527 -2.509 -1.595
C -2.281 -3.124 -1.682
C -1.141 -2.366 -1.915
N -0.147 0.738 -0.005
C 0.236 1.539 1.013
C 1.495 1.935 1.293
S 1.736 3.097 2.547
C 2.566 2.204 3.829
O 0.452 3.488 3.065
O 2.656 4.094 2.081
H 0.591 -1.255 1.408
H 1.920 -2.476 1.003
H 2.284 -1.401 -1.141
H 1.496 0.951 -1.214
H -0.279 0.808 -2.736
H 0.696 -0.641 -2.954
H -2.563 0.695 -2.125
H -4.589 -0.647 -1.697
H -4.413 -3.100 -1.413
H -2.199 -4.196 -1.570
H -0.177 -2.852 -1.981
H -1.104 0.434 -0.036
H -0.567 1.911 1.637
H 2.376 1.631 0.749
H 3.492 1.797 3.433
H 2.778 2.926 4.615
H 1.914 1.416 4.195